Isomers of C10H16F4N2O2, calculated (gas phase, 298.15 K, machine-learned potential, ±0.8 kcal/mol)

isomer,ΔH relative to the lowest isomer listed (kcal/mol)
O=C(O)N1CC[C@H](CNC(F)(F)F)CCC[C@H]1F,0.0
C[C@H](COC(F)(F)F)N1CC[C@@H](NC(=O)CF)C1,24.6